Deprotonation enthalpies of CC(=O)OC1CCCC1C#N (computed, gas phase, 298.15 K, ±0.02 eV)

| ion formed | atom | deprotonation enthalpy (eV) |
| --- | --- | --- |
| [CH2-]C(=O)OC1CCCC1C#N | C | 15.655 |